Electron affinities of radicals (computed, gas phase, 298.15 K, ±0.02 eV)

radical: anion, electron affinity (eV)
C=C[CH]S(=O)(=O)NCC: C=C[CH-]S(=O)(=O)NCC, 2.018
[CH2]C(=O)OCOc1cccc(C(N)=O)c1: [CH2-]C(=O)OCOc1cccc(C(N)=O)c1, 2.312
[O]CC=Cc1cccc(Cl)c1: [O-]CC=Cc1cccc(Cl)c1, 2.313
CC[N]c1cc(OCC)nc(C(F)(F)F)n1: CC[N-]c1cc(OCC)nc(C(F)(F)F)n1, 2.841
C=CCS(=O)(=O)[N]CC: C=CCS(=O)(=O)[N-]CC, 2.959
COC(=O)C1=C[N]C(C)=N1: COC(=O)c1c[n-]c(C)n1, 3.043
CC(=O)OCOc1cccc(C([NH])=O)c1: CC(=O)OCOc1cccc(C([NH-])=O)c1, 3.175
[C]#CCOc1cccc(C(F)(F)F)c1: [C-]#CCOc1cccc(C(F)(F)F)c1, 3.583